Calculated reaction thermochemistry (isolated molecules, 298.15 K, from a machine-learned potential, ±0.7 kcal/mol)

{"reaction": "O=NOCCCc1ccccc1 + ClCl ⇌ O=NOCCCc1ccccc1Cl + Cl", "reaction_enthalpy_kcal_per_mol": -29.7}
{"reaction": "O=NOCCCc1ccccc1 + C ⇌ CCON=O + CCc1ccccc1", "reaction_enthalpy_kcal_per_mol": 3.4}
{"reaction": "CCc1cc(C(N)=O)no1 + O ⇌ CCc1cc(C(=O)O)no1 + N", "reaction_enthalpy_kcal_per_mol": 5.1}
{"reaction": "CCc1cc(C(N)=O)no1 + O[N+](=O)[O-] ⇌ CCc1onc(C(N)=O)c1[N+](=O)[O-] + O", "reaction_enthalpy_kcal_per_mol": -19.6}
{"reaction": "CC(=O)c1nnco1 + C#N ⇌ CC(O)(C#N)c1nnco1", "reaction_enthalpy_kcal_per_mol": -8.4}
{"reaction": "CC(=O)c1nnco1 + CO ⇌ COC(C)(O)c1nnco1", "reaction_enthalpy_kcal_per_mol": -8.9}
{"reaction": "CCCC(N)COC + C ⇌ CCC + COCC(C)N", "reaction_enthalpy_kcal_per_mol": 1.9}
{"reaction": "CCCC(N)COC + ClCl ⇌ CCCC(N)COCCl + Cl", "reaction_enthalpy_kcal_per_mol": -31.6}
{"reaction": "COc1nc(C(C)C)cc(C(C)(C)C)n1 + ClCl ⇌ COc1nc(C(C)(C)C)cc(C(C)(C)Cl)n1 + Cl", "reaction_enthalpy_kcal_per_mol": -30.7}
{"reaction": "COc1nc(C(C)C)cc(C(C)(C)C)n1 + ClCl ⇌ COc1nc(C(C)C)c(Cl)c(C(C)(C)C)n1 + Cl", "reaction_enthalpy_kcal_per_mol": -23.2}